Proton affinities (calculated, isolated molecules, 298.15 K, from a machine-learned potential, ±0.02 eV):

**O=C(O)CNC(=O)CS**

ion formed,atom,proton affinity (eV)
O=C(O)CNC(=[OH+])CS,O,9.123
O=C(O)CNC(=O)C[SH2+],S,8.383

**O=CCC(=O)NCBr**

ion formed,atom,proton affinity (eV)
O=CCC(=[OH+])NCBr,O,8.965

**O=CCC(=O)NCCl**

ion formed,atom,proton affinity (eV)
O=CCC(=[OH+])NCCl,O,8.956